**Geometry, computed (isolated molecules, Å, at the energy minimum)**

20
C6H9FO3S
S -1.317 -1.533 -0.691
C 0.702 1.182 0.443
H -0.132 0.082 2.017
H 0.696 2.096 1.016
C -2.536 -0.933 0.484
H -3.503 -1.223 0.081
H 3.060 2.238 -1.507
C 2.015 2.495 -1.334
H -0.276 -3.052 0.947
O -1.440 -3.020 -0.655
O 0.108 -2.269 1.384
H 1.010 -1.476 -0.313
C 0.195 -1.300 0.389
H 1.578 2.868 -2.258
H -2.366 -1.415 1.445
C 0.247 0.048 1.003
F 1.954 3.489 -0.378
C 1.274 1.240 -0.914
O 1.203 0.331 -1.718
H -2.471 0.151 0.559
SMILES: C[S@](=O)[C@H](O)/C=C\C(=O)CF

20
C6H9FO3S
H 0.512 4.341 1.593
H 1.426 -1.222 -0.821
C -0.620 -3.582 -0.917
C -0.086 -1.218 0.324
H 1.301 1.146 0.300
H -1.614 0.319 0.743
H -0.838 -4.113 -1.839
H -1.305 -3.899 -0.132
C -0.327 2.595 0.704
H 0.417 -3.729 -0.624
C -0.557 0.179 0.543
C 0.243 1.246 0.486
O 0.150 -1.455 -2.258
O -1.504 2.800 0.917
H -0.419 -1.873 1.131
C 0.602 3.793 0.656
F 1.921 3.430 0.478
S -0.882 -1.840 -1.252
H 0.301 4.437 -0.169
O 1.279 -1.356 0.137
SMILES: C[S@](=O)[C@@H](O)/C=C/C(=O)CF

22
C8H10N2O2
C -1.024 2.415 2.197
C -1.206 0.510 -1.044
O 1.491 -0.593 -0.260
H -1.133 -1.379 -2.185
N -0.809 1.042 0.209
O -2.614 2.400 0.412
H 0.556 0.999 -1.932
N -0.347 0.634 -2.225
C 2.087 -2.728 0.009
C -0.539 -0.695 -1.595
H 3.213 -0.982 0.827
C 2.409 -1.446 0.288
H 0.055 0.731 0.616
C -1.568 1.973 0.860
H -2.255 0.677 -1.231
H 2.635 -3.601 0.314
H -1.045 3.500 2.236
H 0.336 -3.507 -1.182
H -1.682 2.038 2.977
C 0.565 -1.368 -0.904
H -0.012 2.061 2.384
C 0.886 -2.680 -0.771
SMILES: CC(=O)N[C@H]1N[C@H]1c1ccco1

16
C5H5F4NO
H -0.074 0.217 1.970
O 0.483 -0.476 1.599
H -1.222 2.550 -0.448
H 0.961 1.418 -0.162
C 1.437 -1.273 -0.379
N -1.967 -1.926 -0.262
H -2.074 1.000 -0.238
F 1.252 -1.468 -1.687
F -1.160 1.739 1.391
C -1.174 1.562 0.003
F 2.540 -0.549 -0.224
C -0.984 -1.357 -0.050
H 0.050 0.722 -1.510
C 0.227 -0.543 0.227
C 0.079 0.837 -0.426
F 1.625 -2.451 0.195
SMILES: N#C[C@](O)(CCF)C(F)(F)F

21
C10H7F2NO
C 0.817 0.677 -3.160
H 2.684 0.911 0.128
H 1.462 0.447 2.140
C 0.525 0.075 1.768
C 2.116 0.834 -0.789
C 0.132 0.313 -2.007
C 0.140 0.018 0.462
F -3.056 -1.734 3.069
H -0.893 -0.019 -2.062
C -1.518 -0.777 1.639
H 0.320 0.625 -4.120
H -3.041 -2.224 1.137
F -3.829 -0.441 1.482
N 2.082 1.100 -3.178
C 2.705 1.171 -1.997
H -0.622 -0.562 3.603
O -1.116 -0.508 0.372
C 0.793 0.390 -0.782
C -0.559 -0.447 2.537
H 3.731 1.513 -2.022
C -2.875 -1.362 1.781
SMILES: FC(F)c1ccc(-c2ccncc2)o1